Geometry and vibrations of COC/C(CC1CC1)=N\O, C7H13NO2, calculated (gas phase, Å, at the energy minimum)

Vibrational wavenumbers, cm⁻¹: 53, 64, 68, 90, 132, 167, 233, 272, 299, 323, 377, 385, 429, 489, 538, 653, 778, 808, 835, 854, 898, 944, 977, 993, 1022, 1042, 1050, 1076, 1136, 1152, 1169, 1189, 1204, 1222, 1237, 1258, 1265, 1298, 1334, 1392, 1409, 1420, 1471, 1477, 1480, 1500, 1500, 1519, 1520, 1712, 2984, 2997, 3030, 3053, 3054, 3106, 3141, 3144, 3146, 3183, 3227, 3240, 3853
Zero-point energy: 519.6 kJ/mol
Entropy at 298.15 K (vibrations below 60 cm^-1 counted as 60): 443.1 J/(mol K)
Rotational constants (GHz): 1.445, 0.971, 0.648

23
COC/C(CC1CC1)=N\O
N -1.799 -1.285 -0.750
C 0.687 0.967 -1.043
C 0.633 -0.110 3.139
H -1.394 0.957 -1.541
H 1.380 0.989 -0.214
H -1.028 1.631 0.055
C -0.501 -0.894 1.271
H 0.405 -0.248 -2.867
H -2.522 -3.003 -0.697
H 1.015 0.803 3.585
H 0.265 -1.665 1.116
C -0.768 0.845 -0.655
H 0.241 2.249 -2.792
H -0.103 -0.561 3.812
C 1.152 0.285 -2.296
H 1.456 -0.817 2.997
H -1.287 -1.345 1.886
C -1.075 -0.493 -0.056
O -1.955 -2.525 -0.090
C 1.050 1.786 -2.246
O 0.047 0.238 1.906
H 1.965 2.357 -2.218
H 2.136 -0.158 -2.306